Reaction enthalpies from bond strengths (computed, isolated molecules, 298.15 K, bond dissociation enthalpies in kJ/mol, ±2 kJ/mol):

C=CC1COC(C)C1 + C → C=CC + CC1CCCO1
Broken: C-C in C=CC1COC(C)C1 412.3, C-H in C 438.0
Formed: C-C in C=CC 423.0, C-H in CC1CCCO1 409.1
ΔH = 850.3 - 832.1 = 18.2 kJ/mol